# Computed heats of reaction (gas phase, 298.15 K, ±0.6 kcal/mol)

| reaction | type | heat of reaction (kcal/mol) | Gibbs energy of reaction (kcal/mol) |
| --- | --- | --- | --- |
| CON1CCOC(CN)C1 + chlorine (ClCl) -> CON1CC(Cl)OC(CN)C1 + hydrogen chloride (Cl) | chlorination of a saturated carbon | -30.5 | -30.0 |
| CON1CCOC(CN)C1 + chlorine (ClCl) -> CON1CCOC(Cl)(CN)C1 + hydrogen chloride (Cl) | chlorination of a saturated carbon | -34.4 | -33.4 |
| CON1CCOC(CO)C1 + methane (C) -> methanol (CO) + CON1CCOC(C)C1 | exchange of groups with methane | 6.1 | 4.0 |
| CON1CCOC(CO)C1 -> C=C1CN(OC)CCO1 + water (O) | loss of water | 9.0 | -2.4 |
| CON1CCOC(Cc2ccccc2)C1 + chlorine (ClCl) -> CON1CCOC(Cc2ccc(Cl)cc2)C1 + hydrogen chloride (Cl) | chlorination of the aromatic ring | -28.6 | -28.0 |
| CON1CCOC(Cc2ccccc2)C1 + chlorine (ClCl) -> CON1CCOC(Cc2ccccc2Cl)C1 + hydrogen chloride (Cl) | chlorination of the aromatic ring | -30.7 | -29.9 |
| CON1CCOC(F)C1 + chlorine (ClCl) -> CON1CC(F)OC(Cl)C1 + hydrogen chloride (Cl) | chlorination of a saturated carbon | -28.9 | -28.3 |
| CON1CCOC(F)C1 + chlorine (ClCl) -> FC1CN(OCCl)CCO1 + hydrogen chloride (Cl) | chlorination of a saturated carbon | -30.3 | -29.2 |
| CON1CCOC(O)C1 -> CON1CCOC(=O)C1 + hydrogen ([H][H]) | loss of hydrogen from the alcohol | 9.0 | -0.5 |
| CON1CCOC(O)C1 + chlorine (ClCl) -> CON1CCOC(O)(Cl)C1 + hydrogen chloride (Cl) | chlorination of a saturated carbon | -34.3 | -33.8 |
| CON1CCOC([N+](=O)[O-])C1 + chlorine (ClCl) -> O=[N+]([O-])C1CN(OCCl)CCO1 + hydrogen chloride (Cl) | chlorination of a saturated carbon | -32.2 | -31.6 |
| CON1CCOC([N+](=O)[O-])C1 + 3 hydrogen ([H][H]) -> CON1CCOC(N)C1 + 2 water (O) | reduction of the nitro group with hydrogen | -110.6 | -107.8 |
| CON1CCOCC1 + chlorine (ClCl) -> CON1CCOCC1Cl + hydrogen chloride (Cl) | chlorination of a saturated carbon | -30.9 | -30.1 |
| CON1CCOCC1 + chlorine (ClCl) -> CON1CCOC(Cl)C1 + hydrogen chloride (Cl) | chlorination of a saturated carbon | -32.1 | -31.6 |
| CS(=O)(=O)C1CN(C#N)CCO1 + chlorine (ClCl) -> CS(=O)(=O)C1(Cl)CN(C#N)CCO1 + hydrogen chloride (Cl) | chlorination of a saturated carbon | -29.0 | -28.2 |
| CS(=O)(=O)C1CN(C#N)CCO1 + chlorine (ClCl) -> CS(=O)(=O)C1OCCN(C#N)C1Cl + hydrogen chloride (Cl) | chlorination of a saturated carbon | -28.8 | -28.0 |